A distorted molecule: computed positions (bohr), displacements from the relaxed shape (bohr), forces (hartree/bohr, ±0.00018) and work on the way back, half of force times distance (hartree); atoms in the order of the SMILES, hydrogens last

# CC(=O)/C=C\C=N\[C@@H]1CO1

{"atoms": ["C", "C", "O", "C", "C", "C", "N", "C", "C", "O", "H", "H", "H", "H", "H", "H", "H", "H", "H"],
 "positions": [[2.37, -5.786, 2.939], [1.312, -3.727, 1.675], [-0.26, -3.999, 0.494], [2.496, -0.994, 2.268], [1.885, 1.02, 1.63], [0.112, 1.612, -0.518], [-0.403, 4.295, -1.48], [-1.986, 4.348, -3.324], [-4.727, 4.074, -2.939], [-3.491, 2.372, -4.522], [2.394, -5.716, 4.788], [1.683, -7.817, 1.926], [4.741, -5.805, 2.399], [3.66, -1.162, 4.144], [2.575, 2.939, 1.888], [-0.569, -0.069, -1.476], [-1.178, 5.405, -4.576], [-5.418, 3.239, -1.371], [-6.016, 5.138, -4.047]],
 "displacements": [[-0.303, 0.066, 0.073], [-0.072, -0.128, -0.019], [0.125, -0.159, 0.245], [0.075, 0.104, -0.185], [0.043, -0.131, 0.209], [-0.003, -0.006, 0.157], [-0.132, 0.374, -0.168], [-0.019, -0.027, 0.012], [-0.038, 0.005, 0.054], [-0.227, 0.046, -0.021], [-0.119, 0.04, -0.131], [-0.131, -0.235, -0.251], [0.059, 0.025, -0.011], [-0.132, -0.029, 0.171], [-0.16, 0.103, -0.278], [0.212, -0.108, 0.154], [0.103, -0.387, 0.066], [-0.073, -0.074, -0.164], [-0.018, -0.111, -0.018]],
 "forces": [[0.1147, -0.1164, -0.099], [0.2827, 0.1182, 0.207], [-0.3413, -0.0373, -0.2665], [0.096, -0.2968, 0.1604], [-0.1045, 0.3155, -0.1511], [-0.0113, 0.0806, -0.0331], [0.0998, -0.1686, 0.1524], [-0.1084, -0.0375, -0.016], [0.0071, 0.0301, -0.0596], [0.0331, -0.0317, 0.0014], [-0.0053, -0.0023, 0.0966], [0.0132, 0.0602, 0.0381], [-0.0638, 0.002, 0.0159], [-0.0084, 0.003, -0.0402], [0.0149, -0.0063, 0.0327], [-0.0128, 0.0116, -0.0098], [0.0235, 0.0756, -0.0887], [-0.0175, -0.0187, 0.0585], [-0.0117, 0.0188, 0.001]],
 "work": [[0.0248], [0.0197], [0.051], [0.0267], [0.0387], [0.0028], [0.0509], [-0.0014], [0.0017], [0.0045], [0.0061], [0.0127], [0.0019], [0.0029], [0.0061], [0.0027], [0.0163], [0.0035], [0.0009]]}

Sum of the work: 0.2726 hartree. Energy above the relaxed shape: 0.2692 hartree